Geometry and vibrations, computed (gas phase, Å, at the energy minimum)

**OB(O)[C@@H]1CCC[C@H](OC(F)(F)F)C1, C7H12BF3O3**

Vibrational wavenumbers, cm⁻¹: 41, 48, 61, 88, 122, 176, 192, 234, 272, 334, 368, 395, 417, 429, 452, 463, 495, 525, 559, 587, 631, 636, 672, 708, 763, 836, 846, 880, 893, 913, 942, 955, 1011, 1020, 1031, 1061, 1094, 1104, 1107, 1135, 1182, 1184, 1229, 1263, 1274, 1292, 1311, 1326, 1359, 1369, 1384, 1391, 1396, 1403, 1417, 1430, 1480, 1489, 1499, 1509, 3002, 3014, 3031, 3036, 3053, 3084, 3087, 3090, 3104, 3108, 3869, 3877
Zero-point energy: 538.5 kJ/mol
Entropy at 298.15 K (vibrations below 60 cm^-1 counted as 60): 477.7 J/(mol K)
Rotational constants (GHz): 0.969, 0.586, 0.471

26
OB(O)[C@@H]1CCC[C@H](OC(F)(F)F)C1
O -0.8704 0.5958 -1.0066
H 0.3325 -1.5082 2.0666
C 1.8883 0.6664 -0.1346
C 1.7634 -0.2408 1.0868
C -0.1313 -1.4786 -0.0118
C -0.0117 -0.5687 -1.2222
F -2.7468 -0.5076 -1.4949
O -2.0247 -0.0475 1.7989
B -0.7105 0.3302 1.7364
H 2.0815 0.2980 1.9791
C 0.3324 -0.7608 1.2642
H 2.9253 0.9750 -0.2705
O -0.2551 1.5552 2.1390
F -2.7406 1.6372 -1.2634
H 2.0417 -0.8897 -1.6222
F -1.8449 0.7239 -2.9991
H -0.9331 2.1623 2.4376
H -0.3472 -1.0728 -2.1283
H 1.4267 0.6340 -2.2565
H 2.4401 -1.0934 0.9659
H -2.6355 0.6296 2.0909
C 1.3971 -0.0358 -1.3969
H 0.4983 -2.3529 -0.2003
H 1.3031 1.5720 0.0269
H -1.1586 -1.8249 0.0891
C -2.0202 0.6022 -1.6744

**COC(=O)c1c(C(F)(F)F)cc2n[nH]nc2c1NN, C9H8F3N5O2**

Vibrational wavenumbers, cm⁻¹: 42, 50, 80, 89, 97, 115, 155, 159, 195, 211, 232, 239, 248, 275, 304, 329, 350, 359, 393, 414, 439, 536, 548, 589, 624, 636, 649, 679, 688, 715, 720, 756, 794, 812, 816, 854, 869, 962, 981, 1003, 1059, 1147, 1169, 1185, 1189, 1194, 1206, 1221, 1231, 1259, 1276, 1298, 1349, 1354, 1390, 1416, 1424, 1481, 1496, 1497, 1507, 1520, 1551, 1609, 1662, 1698, 1740, 3067, 3151, 3183, 3247, 3480, 3566, 3581, 3655
Zero-point energy: 496.8 kJ/mol
Entropy at 298.15 K (vibrations below 60 cm^-1 counted as 60): 541.9 J/(mol K)
Rotational constants (GHz): 0.556, 0.328, 0.220

27
COC(=O)c1c(C(F)(F)F)cc2n[nH]nc2c1NN
C 2.0040 0.8272 1.1730
C 2.0010 1.0890 -0.2128
H -1.6258 -1.7134 -3.9721
H -0.6653 -1.7520 3.1209
O -1.0195 -0.9486 -2.2148
N 2.9638 1.0822 2.0814
N 1.1641 0.2245 3.1584
O -2.5344 -0.5299 -0.6274
H -2.5717 -2.2811 -2.5660
F -0.3401 1.5672 -2.7556
N -1.3913 -1.0464 3.0747
F 1.2183 0.1290 -3.1863
C 0.8596 1.1200 -2.3674
H -2.2302 -0.6848 1.2342
H -1.1320 -0.3266 3.7359
C 0.8845 0.2921 1.8384
C -1.3916 -0.4531 -1.0358
H 2.8274 1.5925 -0.6851
N -1.4119 -0.4856 1.7870
N 2.3917 0.6997 3.2057
C -2.0900 -1.4280 -3.0356
C -0.3108 -0.0522 1.1282
F 1.7228 2.1202 -2.5988
C -0.2593 0.1057 -0.2682
C 0.8776 0.7282 -0.9021
H 2.8823 0.7653 4.0814
H -2.8233 -0.6411 -3.1912

**COC(=O)[C@@H]1CC[C@@]23CS[C@@H](OCc4ccccc4)C[C@H]2SC[C@H]13, C19H24O3S2**

Vibrational wavenumbers, cm⁻¹: 12, 24, 25, 30, 63, 69, 79, 108, 130, 150, 163, 180, 188, 199, 212, 230, 265, 274, 315, 322, 333, 352, 376, 391, 410, 435, 443, 480, 496, 512, 540, 558, 576, 608, 625, 628, 641, 680, 705, 711, 737, 741, 760, 792, 830, 844, 858, 863, 872, 892, 915, 931, 934, 949, 969, 989, 991, 999, 1008, 1012, 1018, 1021, 1040, 1049, 1060, 1085, 1089, 1100, 1105, 1110, 1142, 1173, 1176, 1181, 1185, 1193, 1197, 1200, 1220, 1227, 1237, 1242, 1247, 1254, 1277, 1280, 1287, 1303, 1307, 1319, 1330, 1335, 1344, 1358, 1361, 1374, 1389, 1400, 1413, 1458, 1479, 1482, 1487, 1493, 1495, 1498, 1502, 1504, 1508, 1518, 1533, 1635, 1654, 1789, 2999, 3029, 3034, 3040, 3042, 3056, 3060, 3062, 3064, 3073, 3079, 3104, 3114, 3123, 3126, 3139, 3146, 3146, 3172, 3176, 3178, 3187, 3197, 3207
Zero-point energy: 1056.5 kJ/mol
Entropy at 298.15 K (vibrations below 60 cm^-1 counted as 60): 649.7 J/(mol K)
Rotational constants (GHz): 0.449, 0.106, 0.098

48
COC(=O)[C@@H]1CC[C@@]23CS[C@@H](OCc4ccccc4)C[C@H]2SC[C@H]13
H -2.6283 0.4082 3.9380
H 5.1463 -1.0564 -5.4409
H 0.5154 -2.7982 -0.9269
C 4.4045 -0.8342 -2.1419
H 0.8297 0.7554 1.4840
H 2.5818 1.7160 -3.4167
H -1.5050 -1.4888 -0.6465
O -4.3284 0.9918 1.9515
H 0.5883 -0.6184 2.5561
S -0.2194 0.6009 -1.3613
C -2.2304 0.5871 2.9369
S -1.8383 -3.0190 1.0627
C -0.7516 1.0747 2.9918
H -6.1705 1.2630 1.1807
H -2.3646 0.5556 -0.3281
C -2.0454 -0.7272 2.1875
O -2.9765 2.7657 2.1746
H 5.6442 -2.1595 -3.2822
C 3.5434 0.2642 -2.1704
H 3.6151 0.8851 -5.5074
C 0.0781 0.1792 2.0151
C -1.3627 0.6927 0.0839
H 1.1747 -2.1571 0.5804
H -1.2838 1.6952 0.4977
C -5.3072 1.8807 1.3999
H -1.4578 -1.3192 2.8975
H -4.9261 2.3454 0.4941
C -3.0272 -1.7521 1.6570
C -3.1762 1.5857 2.3113
C 2.9175 0.7635 -0.8956
C 4.6975 -0.6883 -4.5292
C 3.8395 0.4032 -4.5662
C 0.4968 -1.9473 -0.2463
H 4.6152 -1.3175 -1.1966
C 1.0355 -0.6948 -0.9740
H 1.3617 -0.9530 -1.9847
H 3.6834 1.0371 -0.1718
O 2.1439 -0.2335 -0.2359
C 3.2614 0.8734 -3.3894
H -0.3645 1.0027 4.0059
C -0.9030 -1.6826 0.2437
H -3.6595 -2.1941 2.4232
H -3.6446 -1.3969 0.8335
H 2.2986 1.6406 -1.0996
C 4.9774 -1.3093 -3.3138
H -0.7053 2.1226 2.7026
H -5.5598 2.6570 2.1171
C -1.0139 -0.3992 1.0985

**CN(C=O)CC(F)F, C4H7F2NO**

Vibrational wavenumbers, cm⁻¹: 51, 83, 123, 167, 247, 294, 326, 386, 447, 503, 575, 662, 887, 941, 1028, 1085, 1109, 1117, 1156, 1165, 1240, 1331, 1356, 1406, 1413, 1448, 1453, 1466, 1483, 1494, 1543, 1747, 3001, 3041, 3076, 3113, 3124, 3140, 3144
Zero-point energy: 307.3 kJ/mol
Entropy at 298.15 K (vibrations below 60 cm^-1 counted as 60): 382.4 J/(mol K)
Rotational constants (GHz): 2.965, 1.445, 1.124

15
CN(C=O)CC(F)F
F 1.1281 2.6668 0.7529
H 1.3424 -1.5789 0.0831
H 0.2277 0.4458 1.6822
F 2.0500 0.8783 -0.1076
C 0.2737 -1.7069 0.2429
H 0.5762 1.8811 -0.9965
H 0.1029 -2.0101 1.2758
H -1.5287 -1.3755 -1.5471
H -0.0876 -2.4948 -0.4138
C -0.1531 0.7138 0.6977
O -1.9420 0.6085 -1.3678
C -1.3599 -0.4102 -1.0496
N -0.4448 -0.4855 -0.0531
H -1.0633 1.3006 0.8009
C 0.8783 1.5670 0.0001

**C[C@@H]1N[C@H]2CCC[C@@]2(C)CCO1, C10H19NO**

Vibrational wavenumbers, cm⁻¹: 100, 140, 152, 180, 222, 231, 240, 262, 292, 311, 351, 381, 406, 436, 507, 547, 599, 644, 680, 712, 743, 792, 815, 834, 890, 911, 920, 949, 959, 1010, 1017, 1037, 1052, 1064, 1097, 1103, 1133, 1147, 1167, 1187, 1203, 1217, 1237, 1261, 1276, 1285, 1295, 1317, 1334, 1336, 1354, 1369, 1374, 1393, 1409, 1413, 1418, 1429, 1485, 1492, 1493, 1494, 1501, 1505, 1512, 1523, 1525, 1529, 2994, 3018, 3022, 3025, 3033, 3038, 3048, 3054, 3063, 3070, 3082, 3090, 3093, 3098, 3113, 3116, 3127, 3148, 3533
Zero-point energy: 747.5 kJ/mol
Entropy at 298.15 K (vibrations below 60 cm^-1 counted as 60): 428.5 J/(mol K)
Rotational constants (GHz): 1.489, 0.801, 0.663

31
C[C@@H]1N[C@H]2CCC[C@@]2(C)CCO1
H -1.8538 -1.2875 0.2205
H 1.8998 -1.6400 -0.3576
H -1.2239 -0.2138 -1.6699
C -0.5925 -1.8422 1.9218
C 1.0249 -0.9962 -0.4921
C -0.6337 0.3741 0.8830
H -0.8530 2.1696 -0.0635
H 2.2902 0.1894 -1.7754
H 2.8718 0.4670 0.9349
H -1.5071 1.4508 -3.5094
H -0.5222 -2.7927 1.3942
O 0.4561 0.9660 -1.9109
C -1.5049 -0.8583 1.1603
C 0.7829 -1.1509 1.9843
H 0.1801 -1.6715 -0.6401
C -1.6974 1.7251 -2.4746
H 1.6157 -1.8550 1.9679
H -0.6507 0.9971 1.7829
C -0.9151 0.8273 -1.5418
H -2.3933 -0.5770 1.7222
H 1.1461 -0.8424 -2.6296
C 1.2676 -0.1861 -1.7601
H 1.8009 1.6343 0.1535
C 0.8102 -0.1853 0.7925
H -2.7617 1.6554 -2.2645
H -0.9698 -2.0625 2.9187
N -1.1646 1.2142 -0.1798
H -1.3772 2.7576 -2.3319
H 1.7412 1.4084 1.9067
H 0.8659 -0.5704 2.9064
C 1.8675 0.8955 0.9517

**C[C@@H]1N[C@H]2CCC[C@]2(C)CCO1, C10H19NO**

Vibrational wavenumbers, cm⁻¹: 79, 92, 128, 183, 205, 237, 238, 250, 292, 333, 372, 385, 400, 436, 517, 568, 586, 628, 636, 708, 770, 797, 836, 849, 893, 913, 928, 960, 961, 1004, 1012, 1040, 1056, 1075, 1087, 1120, 1128, 1144, 1179, 1192, 1203, 1223, 1233, 1256, 1268, 1288, 1303, 1327, 1334, 1345, 1368, 1372, 1391, 1393, 1403, 1413, 1424, 1439, 1472, 1490, 1494, 1495, 1500, 1504, 1508, 1515, 1524, 1526, 2961, 3001, 3007, 3013, 3035, 3037, 3046, 3055, 3062, 3066, 3084, 3090, 3095, 3104, 3116, 3127, 3133, 3143, 3518
Zero-point energy: 747.2 kJ/mol
Entropy at 298.15 K (vibrations below 60 cm^-1 counted as 60): 435.1 J/(mol K)
Rotational constants (GHz): 1.571, 0.769, 0.613

31
C[C@@H]1N[C@H]2CCC[C@]2(C)CCO1
H -1.3143 1.1053 -2.2060
C 0.8087 -0.4847 0.0520
O 0.2537 2.2148 0.5598
H -0.8032 -1.5926 -2.6590
H -0.0098 -3.3288 -1.2080
H 1.6319 0.0650 -0.4253
H -1.0561 1.1941 1.7247
H -0.7207 3.1394 -0.9416
C 0.0407 -1.3104 -2.0286
C 1.1485 -1.9804 0.0479
H -2.4944 -0.7832 -1.0246
C -1.6916 -0.8391 -0.2871
N 0.6001 -0.0186 1.4197
H -1.6044 -1.8767 0.0356
C -0.7456 2.1690 -0.4471
H 1.5302 -2.8991 -1.9141
H 0.5962 -2.4607 0.8549
H 1.4865 -0.0714 1.9050
C -0.3857 -0.3466 -0.9089
C -0.5060 1.0719 -1.4680
H -1.9876 -0.2565 0.5823
H 0.0813 2.8355 3.1187
H -1.7300 2.0613 0.0213
H 1.6547 2.1305 2.7330
C 0.6988 -2.5109 -1.3290
H 2.2084 -2.1488 0.2363
H 0.7701 -0.8086 -2.6681
H 0.4215 1.3048 -1.9977
C 0.0290 1.2988 1.6220
C 0.5980 1.9087 2.8825
H 0.4913 1.2181 3.7173